Relaxed molecules, calculated positions (Å). Atoms in the order of the SMILES, hydrogens last

atom x y z
C1 3.742 -0.217 -0.595
C2 2.842 0.437 -1.059
N3 1.793 1.132 -1.531
C4 0.491 0.983 -1.092
S5 -0.730 1.877 -1.725
N6 0.364 0.046 -0.115
C7 -0.817 -0.273 0.462
C8 -1.851 -0.580 0.993
C9 -3.122 -0.934 1.614
H10 4.552 -0.780 -0.203
H11 1.920 1.817 -2.256
H12 1.196 -0.439 0.191
H13 -3.110 -0.716 2.680
H14 -3.339 -1.992 1.479
H15 -3.928 -0.362 1.157

Bonds of each atom but hydrogen, with their lengths:
C1: C2 1.205, H10 1.061
C2: C1 1.205, N3 1.344
N3: C2 1.344, C4 1.382, H11 1.005
C4: N3 1.382, S5 1.640, N6 1.360
S5: C4 1.640
N6: C4 1.360, C7 1.353, H12 1.010
C7: N6 1.353, C8 1.202
C8: C7 1.202, C9 1.458
C9: C8 1.458, H13 1.088, H14 1.088, H15 1.089

Double bond: C4=S5
Triple bonds: C1#C2, C7#C8

SMILES: C#CNC(=S)NC#CC

atom x y z
C1 1.232 0.872 -0.832
O2 0.138 0.000 -1.079
C3 -0.350 -0.677 0.022
C4 -0.864 0.184 1.146
O5 -1.346 -1.499 -0.414
F6 0.691 -1.455 0.526
H7 1.550 1.234 -1.804
H8 0.929 1.720 -0.219
H9 2.053 0.343 -0.352
H10 -0.048 0.730 1.609
H11 -1.324 -0.458 1.891
H12 -1.604 0.879 0.758
H13 -1.056 -1.875 -1.251

Bonds of each atom but hydrogen, with their lengths:
C1: O2 1.421, H7 1.085, H8 1.089, H9 1.088
O2: C1 1.421, C3 1.382
C3: O2 1.382, C4 1.506, O5 1.363, F6 1.394
C4: C3 1.506, H10 1.086, H11 1.086, H12 1.087
O5: C3 1.363, H13 0.962
F6: C3 1.394

SMILES: CO[C@@](C)(O)F

atom x y z
C1 0.840 -1.986 -1.222
S2 1.442 -0.324 -0.875
C3 -0.130 0.598 -0.663
O4 0.199 1.972 -0.700
C5 -1.028 0.262 -1.786
N6 -1.723 -0.036 -2.663
C7 -0.808 0.315 0.670
B8 0.056 0.693 1.961
O9 0.875 1.767 2.008
O10 -0.052 -0.028 3.111
H11 1.728 -2.581 -1.421
H12 0.320 -2.407 -0.366
H13 0.200 -1.992 -2.101
H14 0.656 2.155 -1.528
H15 -1.095 -0.738 0.683
H16 -1.742 0.886 0.692
H17 0.896 2.226 1.164
H18 -0.635 -0.781 3.037

Bonds of each atom but hydrogen, with their lengths:
C1: S2 1.801, H11 1.087, H12 1.086, H13 1.087
S2: C1 1.801, C3 1.835
C3: S2 1.835, O4 1.413, C5 1.477, C7 1.522
O4: C3 1.413, H14 0.963
C5: C3 1.477, N6 1.158
N6: C5 1.158
C7: C3 1.522, B8 1.599, H15 1.091, H16 1.095
B8: C7 1.599, O9 1.351, O10 1.362
O9: B8 1.351, H17 0.961
O10: B8 1.362, H18 0.955

Triple bond: C5#N6

SMILES: CS[C@@](O)(C#N)CB(O)O

atom x y z
C1 0.290 4.218 -1.922
C2 -0.206 3.255 -1.394
C3 -0.779 2.109 -0.758
O4 -2.003 1.798 -1.160
C5 -0.096 1.402 0.187
C6 -0.704 0.248 0.816
O7 -1.849 -0.123 0.509
C8 0.093 -0.523 1.814
P9 0.969 -2.016 1.109
C10 -0.447 -2.937 0.400
C11 1.689 -1.336 -0.438
H12 0.723 5.068 -2.390
H13 -2.253 0.995 -0.628
H14 0.896 1.719 0.464
H15 0.853 0.103 2.279
H16 -0.572 -0.908 2.587
H17 -1.069 -2.321 -0.248
H18 -1.064 -3.333 1.204
H19 -0.049 -3.779 -0.167
H20 0.949 -0.882 -1.098
H21 2.456 -0.598 -0.203
H22 2.172 -2.159 -0.966

Bonds of each atom but hydrogen, with their lengths:
C1: C2 1.205, H12 1.063
C2: C1 1.205, C3 1.430
C3: C2 1.430, O4 1.325, C5 1.364
O4: C3 1.325, H13 0.995
C5: C3 1.364, C6 1.448, H14 1.078
C6: C5 1.448, O7 1.242, C8 1.492
O7: C6 1.242
C8: C6 1.492, P9 1.869, H15 1.089, H16 1.090
P9: C8 1.869, C10 1.832, C11 1.837
C10: P9 1.832, H17 1.089, H18 1.088, H19 1.090
C11: P9 1.837, H20 1.091, H21 1.090, H22 1.091

Double bonds: C3=C5, C6=O7
Triple bond: C1#C2

SMILES: C#C/C(O)=C/C(=O)CP(C)C

atom x y z
C1 -1.823 1.519 1.232
P2 -1.069 0.027 0.575
C3 -2.307 -0.727 -0.483
O4 -0.501 -0.879 1.595
C5 0.221 0.626 -0.568
C6 0.995 -0.568 -1.063
O7 0.692 -1.153 -2.076
C8 2.090 -1.109 -0.163
N9 3.201 -0.124 -0.001
O10 3.237 0.818 -0.782
O11 4.008 -0.342 0.883
H12 -2.677 1.234 1.846
H13 -2.157 2.180 0.433
H14 -1.099 2.036 1.857
H15 -1.851 -1.542 -1.043
H16 -2.725 -0.005 -1.183
H17 -3.099 -1.128 0.146
H18 0.860 1.310 -0.011
H19 -0.223 1.144 -1.416
H20 2.531 -1.998 -0.603
H21 1.694 -1.319 0.830

Bonds of each atom but hydrogen, with their lengths:
C1: P2 1.796, H12 1.090, H13 1.089, H14 1.087
P2: C1 1.796, C3 1.795, O4 1.478, C5 1.825
C3: P2 1.795, H15 1.089, H16 1.089, H17 1.088
O4: P2 1.478
C5: P2 1.825, C6 1.507, H18 1.089, H19 1.088
C6: C5 1.507, O7 1.208, C8 1.517
O7: C6 1.208
C8: C6 1.517, N9 1.494, H20 1.086, H21 1.089
N9: C8 1.494, O10 1.224, O11 1.217
O10: N9 1.224
O11: N9 1.217

Double bonds: P2=O4, C6=O7, N9=O10

SMILES: CP(C)(=O)CC(=O)C[N+](=O)[O-]

atom x y z
C1 -0.377 1.974 4.119
C2 -0.687 2.546 2.737
C3 -0.623 1.508 1.667
O4 -1.565 0.539 1.855
C5 0.241 1.526 0.640
C6 0.315 0.510 -0.422
C7 0.446 0.904 -1.763
C8 0.509 -0.024 -2.784
C9 0.443 -1.390 -2.497
O10 0.506 -2.223 -3.569
C11 0.454 -3.611 -3.302
C12 0.330 -1.809 -1.177
C13 0.275 -0.858 -0.156
H14 -1.078 1.180 4.368
H15 -0.452 2.748 4.880
H16 0.629 1.560 4.147
H17 0.011 3.344 2.489
H18 -1.693 2.974 2.738
H19 -1.547 -0.056 1.097
H20 0.895 2.384 0.563
H21 0.492 1.958 -2.000
H22 0.606 0.283 -3.816
H23 1.291 -3.924 -2.676
H24 -0.484 -3.885 -2.817
H25 0.520 -4.104 -4.267
H26 0.302 -2.856 -0.923
H27 0.242 -1.202 0.870

Bonds of each atom but hydrogen, with their lengths:
C1: C2 1.527, H14 1.088, H15 1.088, H16 1.088
C2: C1 1.527, C3 1.492, H17 1.089, H18 1.093
C3: C2 1.492, O4 1.364, C5 1.342
O4: C3 1.364, H19 0.964
C5: C3 1.342, C6 1.472, H20 1.082
C6: C5 1.472, C7 1.404, C13 1.394
C7: C6 1.404, C8 1.381, H21 1.081
C8: C7 1.381, C9 1.397, H22 1.081
C9: C8 1.397, O10 1.359, C12 1.390
O10: C9 1.359, C11 1.414
C11: O10 1.414, H23 1.091, H24 1.091, H25 1.086
C12: C9 1.390, C13 1.396, H26 1.078
C13: C6 1.394, C12 1.396, H27 1.083

Double bond: C3=C5
Aromatic bonds: C6:C7, C6:C13, C7:C8, C8:C9, C9:C12, C12:C13

SMILES: CC/C(O)=C/c1ccc(OC)cc1